# Computed conformers (gas phase, atoms numbered as in the SMILES, hydrogens last, from a machine-learned potential, ±0.4 kJ/mol)

## CC[C@H]1CCCC[C@H]1S(=O)(=O)c1[nH]nnc1C(F)(F)F

conformer	shape	relative energy (kJ/mol)
1	C1-C2-C3-C4 59°; C7-C8-S9-O10 -74°; C8-S9-C12-N13 -121°; N15-C16-C17-F18 -165°; C2 on C3 axial; S9 on C8 equatorial	0.0
2	C1-C2-C3-C4 174°; C7-C8-S9-O10 -168°; C8-S9-C12-N13 116°; N15-C16-C17-F18 -63°; C2 on C3 equatorial; S9 on C8 axial	0.9
3	C1-C2-C3-C4 169°; C7-C8-S9-O10 99°; C8-S9-C12-N13 -113°; N15-C16-C17-F18 32°; C2 on C3 equatorial; S9 on C8 axial	2.3
4	C1-C2-C3-C4 69°; C7-C8-S9-O10 -160°; C8-S9-C12-N13 110°; N15-C16-C17-F18 86°; C2 on C3 equatorial; S9 on C8 axial	3.6
5	C1-C2-C3-C4 173°; C7-C8-S9-O10 57°; C8-S9-C12-N13 -98°; N15-C16-C17-F18 -48°; C2 on C3 equatorial; S9 on C8 axial	8.0

## C1CO[C@]23CCS[C@H]2CC[C@H]3SC1

conformer	shape	relative energy (kJ/mol)
1	differs in other angles	0.0
2	differs in other angles	3.2
3	differs in other angles	8.0

## C1CO[C@]23CCS[C@H]2CC[C@@H]3SC1

conformer	shape	relative energy (kJ/mol)
1	differs in other angles	0.0
2	differs in other angles	3.7
3	differs in other angles	8.3
4	differs in other angles	8.4
5	differs in other angles	12.7